Enthalpies of isomers of C9H14F2O, computed (isolated molecules, 298.15 K, ±0.5 kcal/mol)

isomer,ΔH relative to the lowest isomer listed (kcal/mol)
COC[C@@H]1C=CCC[C@H]1C(F)F,24.0
OCC[C@@H]1CCC=C[C@H]1C(F)F,16.3
OCC[C@@H]1C=CCC[C@H]1C(F)F,15.6
CC(=O)C[C@@H]1CC[C@H](C(F)F)C1,0.0